Computed positions (Å) and forces (eV/Å, ±0.009), one bond to hydrogen stretched or pressed. Atoms in the order of the SMILES, hydrogens last

molecule,bond,relaxed length (Å),length (Å),"force on H, away from its neighbour (eV/Å)",energy above the relaxed shape (eV)
C=C(C)[C@@H](O)/C=C\C(=O)CCl,O5–H18,0.964,1.157,-4.956,0.598
OCCP,O1–H5,0.959,1.054,-3.550,0.189

# C=C(C)[C@@H](O)/C=C\C(=O)CCl

atom x y z Fx Fy Fz
C1 -1.682 -2.536 -1.225 0.017 0.020 0.012
C2 -1.413 -1.243 -1.047 -0.030 -0.053 -0.005
C3 -1.975 -0.159 -1.917 -0.006 0.015 0.015
C4 -0.518 -0.764 0.062 0.129 0.064 0.242
O5 -0.151 -1.841 0.902 1.853 1.799 3.923
C6 0.724 -0.105 -0.509 -0.074 -0.035 0.028
C7 1.540 0.726 0.154 0.032 0.037 0.069
C8 1.359 1.098 1.567 0.075 0.013 -0.176
O9 0.702 0.446 2.360 -0.028 -0.063 0.161
C10 2.096 2.324 2.071 -0.012 0.006 -0.024
Cl11 1.896 3.713 0.977 -0.002 -0.018 0.011
H12 -2.329 -2.856 -2.030 -0.009 -0.005 -0.012
H13 -1.269 -3.283 -0.565 -0.002 0.001 -0.001
H14 -2.588 0.529 -1.330 0.013 -0.014 -0.007
H15 -1.184 0.437 -2.377 -0.002 0.005 -0.007
H16 -2.590 -0.577 -2.710 -0.002 -0.003 0.000
H17 -1.067 -0.013 0.643 -0.019 0.039 -0.034
H18 0.293 -1.342 1.847 -1.946 -1.811 -4.198
H19 0.970 -0.345 -1.536 0.014 0.000 -0.023
H20 2.384 1.170 -0.357 0.011 0.007 0.006
H21 3.161 2.108 2.131 -0.004 -0.005 0.000
H22 1.714 2.593 3.048 -0.009 0.004 0.022

# OCCP

atom x y z Fx Fy Fz
O1 0.387 1.187 1.686 1.460 2.767 -1.478
C2 -0.287 0.412 0.707 0.033 0.082 -0.100
C3 0.658 -0.200 -0.310 -0.017 -0.012 0.000
P4 -0.147 -1.294 -1.566 0.006 0.000 0.001
H5 0.822 2.019 1.206 -1.485 -2.829 1.549
H6 -1.050 1.006 0.196 -0.006 -0.010 -0.010
H7 -0.799 -0.376 1.257 0.011 -0.004 0.040
H8 1.183 0.585 -0.861 -0.001 0.005 -0.002
H9 1.420 -0.789 0.202 0.002 0.000 0.002
H10 -1.214 -0.428 -1.897 -0.004 0.001 -0.001
H11 -0.933 -2.047 -0.663 -0.001 -0.001 -0.001